# Conformers of COCC(O)(O)B(O)O (calculated, isolated molecules, atoms numbered as in the SMILES, hydrogens last, machine-learned potential, ±0.1 kcal/mol)

| conformer | shape | ΔE (kcal/mol) |
| --- | --- | --- |
| 1 | C1-O2-C3-C4 -178°; O2-C3-C4-O5 63°; C3-C4-O5-H15 62°; C3-C4-O6-H16 159°; C3-C4-B7-O8 -144°; hydrogen bond O6-H···O8 2.28 Å; hydrogen bond O9-H···O2 1.94 Å | 0.00 |
| 2 | C1-O2-C3-C4 -177°; O2-C3-C4-O5 -171°; C3-C4-O5-H15 68°; C3-C4-O6-H16 31°; C3-C4-B7-O8 -137°; hydrogen bond O6-H···O2 2.11 Å; hydrogen bond O8-H···O6 2.22 Å | 1.77 |
| 3 | C1-O2-C3-C4 178°; O2-C3-C4-O5 62°; C3-C4-O5-H15 54°; C3-C4-O6-H16 154°; C3-C4-B7-O8 -83°; hydrogen bond O9-H···O5 2.22 Å | 2.11 |
| 4 | C1-O2-C3-C4 176°; O2-C3-C4-O5 -49°; C3-C4-O5-H15 43°; C3-C4-O6-H16 176°; C3-C4-B7-O8 -161°; hydrogen bond O5-H···O2 2.11 Å | 6.13 |
| 5 | C1-O2-C3-C4 176°; O2-C3-C4-O5 -170°; C3-C4-O5-H15 -74°; C3-C4-O6-H16 -153°; C3-C4-B7-O8 -46°; hydrogen bond O6-H···O9 2.23 Å | 6.86 |